Isomers of C6H13NO3S, computed (isolated molecules, 298.15 K, ±0.2 kcal/mol):

| isomer | enthalpy above the lowest of these (kcal/mol) |
| --- | --- |
| CO[C@@H]1CNC[C@@H]1S(C)(=O)=O | 3.4 |
| CO[C@@H]1CNC[C@H]1S(C)(=O)=O | 0.0 |